Reaction thermochemistry, computed (isolated molecules, 298.15 K, ±3 kJ/mol)

reaction: type | ΔH (kJ/mol) | ΔG (kJ/mol)
- C#CC(N)C(=O)NCS + O -> C#CC(N)C(=O)O + NCS: hydrolysis of the C(=O)-N bond | 34 | 26
- C#CC(N)C(=O)NCS + ClCl -> C#CC(N)(Cl)C(=O)NCS + Cl: chlorination of a saturated carbon | -127 | -124
- C#CC(N)C(=O)NC[N+](=O)[O-] + 3 [H][H] -> C#CC(N)C(=O)NCN + 2 O: reduction of the nitro group with hydrogen | -445 | -432
- C#CC(N)C(=O)NC[N+](=O)[O-] + ClCl -> C#CC(N)C(=O)NC(Cl)[N+](=O)[O-] + Cl: chlorination of a saturated carbon | -97 | -95
- C#CC(N)C(=O)NCc1ccccc1 + ClCl -> C#CC(N)(Cl)C(=O)NCc1ccccc1 + Cl: chlorination of a saturated carbon | -131 | -127
- C#CC(N)C(=O)NCc1ccccc1 + C -> C#CCN + CC(=O)NCc1ccccc1: exchange of groups with methane | 16 | 1
- C#CCC(N)C(=O)NC + C -> C#CC + CNC(=O)C(C)N: exchange of groups with methane | 12 | 5
- C#CCC(N)C(=O)NC + [H][H] -> C=CCC(N)C(=O)NC: hydrogenation of the C#C bond to C=C | -169 | -132